**Calculated conformers (isolated molecules, atoms numbered as in the SMILES, hydrogens last, machine-learned potential, ±0.1 kcal/mol)**

**O=CO/N=C/[C@]1(C(=O)Nc2nn[nH]n2)SCC[C@@H]1F**

{"conformer": "1", "shape": "O1-C2-O3-N4 180°; C2-O3-N4-C5 177°; N4-C5-C6-C7 21°; C5-C6-C7-O8 76°; C6-C7-N9-C10 178°", "relative_energy_kcal_per_mol": 0.00}
{"conformer": "2", "shape": "O1-C2-O3-N4 3°; C2-O3-N4-C5 -169°; N4-C5-C6-C7 17°; C5-C6-C7-O8 142°; C6-C7-N9-C10 -175°; hydrogen bond N9-H···N4 1.95 Å", "relative_energy_kcal_per_mol": 1.50}
{"conformer": "3", "shape": "O1-C2-O3-N4 -1°; C2-O3-N4-C5 177°; N4-C5-C6-C7 22°; C5-C6-C7-O8 155°; C6-C7-N9-C10 -173°; hydrogen bond N9-H···N4 1.92 Å", "relative_energy_kcal_per_mol": 3.27}
{"conformer": "4", "shape": "O1-C2-O3-N4 2°; C2-O3-N4-C5 -175°; N4-C5-C6-C7 19°; C5-C6-C7-O8 152°; C6-C7-N9-C10 -175°; hydrogen bond N9-H···N4 1.91 Å", "relative_energy_kcal_per_mol": 3.91}

**O=CO/N=C\[C@]1(C(=O)Nc2nn[nH]n2)SCC[C@H]1F**

{"conformer": "1", "shape": "O1-C2-O3-N4 -2°; C2-O3-N4-C5 177°; N4-C5-C6-C7 61°; C5-C6-C7-O8 45°; C6-C7-N9-C10 -177°", "relative_energy_kcal_per_mol": 0.00}
{"conformer": "2", "shape": "O1-C2-O3-N4 178°; C2-O3-N4-C5 177°; N4-C5-C6-C7 -121°; C5-C6-C7-O8 46°; C6-C7-N9-C10 -173°", "relative_energy_kcal_per_mol": 0.09}
{"conformer": "3", "shape": "O1-C2-O3-N4 178°; C2-O3-N4-C5 171°; N4-C5-C6-C7 -60°; C5-C6-C7-O8 -37°; C6-C7-N9-C10 178°", "relative_energy_kcal_per_mol": 0.93}
{"conformer": "4", "shape": "O1-C2-O3-N4 178°; C2-O3-N4-C5 179°; N4-C5-C6-C7 47°; C5-C6-C7-O8 -137°; C6-C7-N9-C10 -1°", "relative_energy_kcal_per_mol": 3.15}

**O=CO/N=C/NC(=O)c1noc(Cl)n1**

{"conformer": "1", "shape": "O1-C2-O3-N4 -180°; C2-O3-N4-C5 -180°; N4-C5-N6-C7 180°; C5-N6-C7-O8 0°; N6-C7-C9-N10 -180°", "relative_energy_kcal_per_mol": 0.00}
{"conformer": "2", "shape": "O1-C2-O3-N4 -180°; C2-O3-N4-C5 179°; N4-C5-N6-C7 180°; C5-N6-C7-O8 0°; N6-C7-C9-N10 0°", "relative_energy_kcal_per_mol": 0.52}
{"conformer": "3", "shape": "O1-C2-O3-N4 0°; C2-O3-N4-C5 180°; N4-C5-N6-C7 -180°; C5-N6-C7-O8 0°; N6-C7-C9-N10 -180°", "relative_energy_kcal_per_mol": 0.81}
{"conformer": "4", "shape": "O1-C2-O3-N4 0°; C2-O3-N4-C5 -180°; N4-C5-N6-C7 180°; C5-N6-C7-O8 0°; N6-C7-C9-N10 0°", "relative_energy_kcal_per_mol": 1.38}
{"conformer": "5", "shape": "O1-C2-O3-N4 180°; C2-O3-N4-C5 -180°; N4-C5-N6-C7 0°; C5-N6-C7-O8 0°; N6-C7-C9-N10 180°; hydrogen bond N6-H···N14 2.22 Å", "relative_energy_kcal_per_mol": 4.99}

**O=CONC(F)(F)c1cncnc1**

{"conformer": "1", "shape": "O1-C2-O3-N4 -1°; C2-O3-N4-C5 -108°; O3-N4-C5-F6 -66°; N4-C5-C8-C9 -102°; hydrogen bond N4-H···O1 2.04 Å", "relative_energy_kcal_per_mol": 0.00}
{"conformer": "2", "shape": "O1-C2-O3-N4 0°; C2-O3-N4-C5 -114°; O3-N4-C5-F6 60°; N4-C5-C8-C9 141°; hydrogen bond N4-H···O1 2.04 Å", "relative_energy_kcal_per_mol": 0.47}
{"conformer": "3", "shape": "O1-C2-O3-N4 -1°; C2-O3-N4-C5 110°; O3-N4-C5-F6 74°; N4-C5-C8-C9 -81°; hydrogen bond N4-H···O1 2.04 Å", "relative_energy_kcal_per_mol": 1.72}
{"conformer": "4", "shape": "O1-C2-O3-N4 -2°; C2-O3-N4-C5 117°; O3-N4-C5-F6 59°; N4-C5-C8-C9 -53°", "relative_energy_kcal_per_mol": 1.91}
{"conformer": "5", "shape": "O1-C2-O3-N4 -180°; C2-O3-N4-C5 -112°; O3-N4-C5-F6 -51°; N4-C5-C8-C9 -63°", "relative_energy_kcal_per_mol": 2.51}

**O=CON[C@H]1CCSC1**

{"conformer": "1", "shape": "O1-C2-O3-N4 0°; C2-O3-N4-C5 -102°; O3-N4-C5-C6 176°; hydrogen bond N4-H···O1 2.06 Å", "relative_energy_kcal_per_mol": 0.00}
{"conformer": "2", "shape": "O1-C2-O3-N4 -1°; C2-O3-N4-C5 109°; O3-N4-C5-C6 71°; hydrogen bond N4-H···O1 2.04 Å", "relative_energy_kcal_per_mol": 0.23}
{"conformer": "3", "shape": "O1-C2-O3-N4 -2°; C2-O3-N4-C5 115°; O3-N4-C5-C6 -180°; hydrogen bond N4-H···O1 2.05 Å", "relative_energy_kcal_per_mol": 0.26}
{"conformer": "4", "shape": "O1-C2-O3-N4 2°; C2-O3-N4-C5 -114°; O3-N4-C5-C6 63°; hydrogen bond N4-H···O1 2.05 Å", "relative_energy_kcal_per_mol": 0.55}
{"conformer": "5", "shape": "O1-C2-O3-N4 2°; C2-O3-N4-C5 -115°; O3-N4-C5-C6 -65°; hydrogen bond N4-H···O1 2.04 Å", "relative_energy_kcal_per_mol": 0.57}

**O=COc1ccc(F)nc1C(=O)OC/C=N/O**

{"conformer": "1", "shape": "O1-C2-O3-C4 3°; C2-O3-C4-C5 -124°; N9-C10-C11-O12 -149°; C10-C11-O13-C14 178°; C11-O13-C14-C15 -81°", "relative_energy_kcal_per_mol": 0.00}
{"conformer": "2", "shape": "O1-C2-O3-C4 -4°; C2-O3-C4-C5 121°; N9-C10-C11-O12 154°; C10-C11-O13-C14 180°; C11-O13-C14-C15 82°", "relative_energy_kcal_per_mol": 0.03}
{"conformer": "3", "shape": "O1-C2-O3-C4 8°; C2-O3-C4-C5 -101°; N9-C10-C11-O12 162°; C10-C11-O13-C14 179°; C11-O13-C14-C15 -175°", "relative_energy_kcal_per_mol": 0.38}
{"conformer": "4", "shape": "O1-C2-O3-C4 7°; C2-O3-C4-C5 -113°; N9-C10-C11-O12 -171°; C10-C11-O13-C14 179°; C11-O13-C14-C15 -84°", "relative_energy_kcal_per_mol": 1.25}
{"conformer": "5", "shape": "O1-C2-O3-C4 5°; C2-O3-C4-C5 -81°; N9-C10-C11-O12 -45°; C10-C11-O13-C14 179°; C11-O13-C14-C15 -77°", "relative_energy_kcal_per_mol": 1.32}